# Reaction thermochemistry (calculated, isolated molecules, 298.15 K, ±3 kJ/mol)

reaction: type | ΔH (kJ/mol) | Gibbs energy of reaction (kJ/mol)
ClC(Cl)Sc1nnno1 + hydrogen chloride, Cl -> ClCSc1nnno1 + chlorine, ClCl: reverse of the chlorination of a saturated carbon | 94.7 | 92.1
acetic acid, CC(=O)O + NC1COO1 -> CC(=O)NC1COO1 + water, O: reverse of the hydrolysis of the C(=O)-N bond | -1.4 | 1.2
Cc1cscc1S(C)(=O)=O + formamide, NC=O -> CS(=O)(=O)c1cscc1C(N)=O + methane, C: reverse of the exchange of groups with methane | -37.6 | -22.8
CP(C)Nc1ccc2c(Cl)cccc2n1 + hydrogen chloride, Cl -> CP(C)Nc1ccc2ccccc2n1 + chlorine, ClCl: reverse of the chlorination of the aromatic ring | 123.6 | 120.8
isobutane, CC(C)C + Cc1ccc(S)s1 -> CC(C)(C)c1ccc(S)s1 + methane, C: reverse of the exchange of groups with methane | -19.5 | -9.0
N#CC(O)(Cl)CN + hydrogen chloride, Cl -> N#CC(O)CN + chlorine, ClCl: reverse of the chlorination of a saturated carbon | 122.8 | 119.3
C#CCC(CN)c1ccc(C(F)(F)F)c(Cl)c1 + hydrogen chloride, Cl -> C#CCC(CN)c1ccc(C(F)(F)F)cc1 + chlorine, ClCl: reverse of the chlorination of the aromatic ring | 110.0 | 106.4
Nc1noc(S)n1 + 2 water, O -> O=[N+]([O-])c1noc(S)n1 + 3 hydrogen, [H][H]: reverse of the reduction of the nitro group with hydrogen | 534.6 | 520.2
COC(C)(OC)c1ccc([N+](=O)[O-])c([N+](=O)[O-])c1 + water, O -> COC(C)(OC)c1ccc([N+](=O)[O-])cc1 + nitric acid, O[N+](=O)[O-]: reverse of the nitration of the aromatic ring with nitric acid | 81.8 | 74.7
CC(C)CCl + methyl formate, COC=O -> COC(=O)C(C)CCl + methane, C: reverse of the exchange of groups with methane | -33.6 | -25.5
ethane, CC + CCc1nc2ccc(S)cc2[nH]1 -> CC(C)c1nc2ccc(S)cc2[nH]1 + methane, C: reverse of the exchange of groups with methane | -17.7 | -12.6
CCc1nc(Cl)ccc1-c1ccccc1 + hydrogen chloride, Cl -> CCc1ncccc1-c1ccccc1 + chlorine, ClCl: reverse of the chlorination of the aromatic ring | 129.4 | 128.2